## Calculated conformers (isolated molecules, atoms numbered as in the SMILES, hydrogens last, ±0.004 eV)

### C=Cc1nsnc1OC(=O)c1c[nH]c(CC)c1CCCO

conformer: shape | ΔE (eV)
1: C1-C2-C3-N4 3°; N6-C7-O8-C9 -110°; C7-O8-C9-O10 1°; O8-C9-C11-C12 -1°; N13-C14-C15-C16 -88° | 0.000
2: C1-C2-C3-N4 -1°; N6-C7-O8-C9 111°; C7-O8-C9-O10 -1°; O8-C9-C11-C12 5°; N13-C14-C15-C16 -68° | 0.059
3: C1-C2-C3-N4 -2°; N6-C7-O8-C9 109°; C7-O8-C9-O10 1°; O8-C9-C11-C12 3°; N13-C14-C15-C16 -81° | 0.069
4: C1-C2-C3-N4 0°; N6-C7-O8-C9 -107°; C7-O8-C9-O10 0°; O8-C9-C11-C12 0°; N13-C14-C15-C16 -66° | 0.078
5: C1-C2-C3-N4 1°; N6-C7-O8-C9 110°; C7-O8-C9-O10 4°; O8-C9-C11-C12 -173°; N13-C14-C15-C16 -88° | 0.108

### C=Cc1oc(NC(C)=O)cc1/C=C(/F)c1nncn1C=O

1: C1-C2-C3-O4 1°; O4-C5-N6-C7 -173°; C5-N6-C7-C8 176°; C10-C11-C12-C13 -22°; C12-C13-C15-N16 128° | 0.000
2: C1-C2-C3-O4 1°; O4-C5-N6-C7 -173°; C5-N6-C7-C8 -178°; C10-C11-C12-C13 14°; C12-C13-C15-N16 50° | 0.023
3: C1-C2-C3-O4 0°; O4-C5-N6-C7 171°; C5-N6-C7-C8 -1°; C10-C11-C12-C13 -10°; C12-C13-C15-N16 40° | 0.046
4: C1-C2-C3-O4 -158°; O4-C5-N6-C7 171°; C5-N6-C7-C8 -179°; C10-C11-C12-C13 27°; C12-C13-C15-N16 -128° | 0.060
5: C1-C2-C3-O4 -2°; O4-C5-N6-C7 179°; C5-N6-C7-C8 -178°; C10-C11-C12-C13 -116°; C12-C13-C15-N16 -49° | 0.102